# Acidities, calculated (gas phase, 298.15 K, ±2 kJ/mol)

## CCCC(=O)CC(=O)O

ion formed: atom | deprotonation enthalpy (kJ/mol)
- CCCC(=O)[CH-]C(=O)O: C | 1381
- CCCC(=O)CC(=O)[O-]: O | 1404

## O=C(O)CC(=O)[N+](=O)[O-]

- O=C(O)[CH-]C(=O)[N+](=O)[O-]: C | 1301
- O=C([O-])CC(=O)[N+](=O)[O-]: O | 1354

## CC(C=O)N(C)C

- C[C-](C=O)N(C)C: C | 1518